Electron affinities of radicals (computed, gas phase, 298.15 K, machine-learned potential, ±1.8 kJ/mol)

| radical | anion | electron affinity (kJ/mol) |
| --- | --- | --- |
| O=P(O)(O)OC[S] | O=P(O)(O)OC[S-] | 341.8 |
| [O]P(=O)(O)OCS | O=P([O-])(O)OCS | 449.8 |